Conformers, calculated (gas phase, atoms numbered as in the SMILES, hydrogens last, machine-learned potential, ±0.1 kcal/mol)

**O=C/C=C\c1cccc(B(O)O)c1**

conformer: shape, relative energy (kcal/mol)
1: O1-C2-C3-C4 -170°; C3-C4-C5-C6 -141°; C8-C9-B10-O11 -180°; C9-B10-O11-H20 0°; C9-B10-O12-H21 180°, 0.00
2: O1-C2-C3-C4 173°; C3-C4-C5-C6 -40°; C8-C9-B10-O11 179°; C9-B10-O11-H20 -180°; C9-B10-O12-H21 -1°, 0.06
3: O1-C2-C3-C4 173°; C3-C4-C5-C6 -42°; C8-C9-B10-O11 174°; C9-B10-O11-H20 -2°; C9-B10-O12-H21 179°, 0.24

**O=C/C=C/c1cccc(C2CCC2)c1**

1: O1-C2-C3-C4 -179°; C3-C4-C5-C6 180°; C8-C9-C10-C11 54°, 0.00
2: O1-C2-C3-C4 -179°; C3-C4-C5-C6 -179°; C8-C9-C10-C11 132°, 0.07
3: O1-C2-C3-C4 180°; C3-C4-C5-C6 -3°; C8-C9-C10-C11 -130°, 0.07
4: O1-C2-C3-C4 -180°; C3-C4-C5-C6 -1°; C8-C9-C10-C11 54°, 0.09
5: O1-C2-C3-C4 180°; C3-C4-C5-C6 -1°; C8-C9-C10-C11 -40°, 0.15

**O=C/C=C\c1cccc(C2CCC2)c1**

1: O1-C2-C3-C4 -173°; C3-C4-C5-C6 -141°; C8-C9-C10-C11 -49°, 0.00
2: O1-C2-C3-C4 -173°; C3-C4-C5-C6 -141°; C8-C9-C10-C11 155°, 0.02
3: O1-C2-C3-C4 -172°; C3-C4-C5-C6 -142°; C8-C9-C10-C11 -38°, 0.06
4: O1-C2-C3-C4 -172°; C3-C4-C5-C6 -142°; C8-C9-C10-C11 -30°, 0.09
5: O1-C2-C3-C4 -172°; C3-C4-C5-C6 41°; C8-C9-C10-C11 132°, 0.14